Distorted molecules, calculated positions (Å) and forces (eV/Å, ±0.009). Atoms in the order of the SMILES, hydrogens last

## CC#C/C=C/C=N\CCl

Energy above the relaxed shape: 1.067 eV

atom x y z Fx Fy Fz
C1 3.897 -1.419 -0.531 -1.872 0.569 2.305
C2 2.704 -0.558 -0.148 -1.993 1.123 0.017
C3 1.660 0.111 0.081 7.021 -4.698 -1.852
C4 0.652 0.847 0.468 -7.928 -0.533 -0.554
C5 -0.747 0.509 0.236 4.338 -0.970 -0.650
C6 -1.750 1.406 0.646 -2.385 0.972 0.179
N7 -3.055 1.349 0.476 1.510 -1.409 -0.482
C8 -3.466 0.135 -0.273 -1.386 1.375 -0.764
Cl9 -3.391 -1.344 0.666 0.056 -0.566 0.544
H10 4.730 -1.084 0.095 -0.007 -0.249 -0.300
H11 3.624 -2.464 -0.261 0.446 0.661 -0.496
H12 4.103 -1.271 -1.557 0.297 -0.146 -1.009
H13 0.772 1.689 1.012 0.711 2.712 1.619
H14 -0.912 -0.442 -0.328 -0.147 1.051 0.676
H15 -1.448 2.318 1.139 0.378 0.084 0.200
H16 -4.561 0.278 -0.536 1.535 -0.252 0.100
H17 -2.839 -0.041 -1.173 -0.575 0.274 0.468

## CC(C)(C)/C=C/C=C/C=C/C=O

Energy above the relaxed shape: 9.648 eV

atom x y z Fx Fy Fz
C1 -1.471 2.779 -0.048 0.433 -5.734 -2.238
C2 -0.152 2.709 0.514 5.616 -5.580 -2.678
C3 0.991 3.427 -0.229 -7.362 4.558 -0.064
C4 -0.187 2.921 1.877 3.306 4.852 6.223
C5 0.527 0.948 0.484 10.329 17.822 6.310
C6 -0.126 0.109 0.093 -13.654 -15.774 -7.640
C7 0.338 -1.332 0.157 -2.239 2.945 -1.478
C8 -0.201 -2.366 -0.429 -4.848 -0.562 -2.364
C9 0.318 -3.653 -0.627 8.622 6.168 6.641
C10 -0.139 -4.534 -1.338 -3.354 -10.672 -1.595
C11 0.502 -6.009 -1.044 -2.046 -2.373 -5.641
O12 -0.085 -7.038 -1.610 2.344 4.229 3.229
H13 -1.514 2.248 -1.036 0.033 1.010 0.417
H14 -2.149 2.199 0.536 -0.527 -0.315 0.709
H15 -1.784 3.700 -0.069 -1.840 5.139 -0.549
H16 0.467 4.643 -0.336 2.009 -2.763 0.756
H17 0.915 3.261 -1.234 -0.098 -1.170 -2.739
H18 1.953 3.454 0.017 3.597 -0.052 1.958
H19 0.927 2.904 2.573 -2.963 0.162 -2.470
H20 -0.554 4.023 1.896 0.744 -1.067 0.835
H21 -0.829 2.446 2.557 -1.194 -1.302 0.158
H22 1.589 0.914 0.851 -1.323 0.017 -0.076
H23 -1.224 0.285 -0.471 2.708 -0.567 1.730
H24 1.339 -1.304 0.169 3.860 -0.611 1.383
H25 -1.244 -2.352 -1.018 1.818 0.665 1.781
H26 1.508 -3.767 -0.017 -3.409 0.027 -1.984
H27 -1.245 -4.652 -1.423 0.952 0.396 -1.061
H28 1.610 -6.146 -0.784 -1.516 0.555 0.446